Calculated enthalpies of isomers (gas phase, 298.15 K):

C10H14N4O3 (±0.03 eV)

| isomer | relative enthalpy (eV) |
| --- | --- |
| C#CNc1cc(O)c(NCO)cc1OCNN | 3.915 |
| CN(C)c1cc(CN)c(C(N)=O)c([N+](=O)[O-])c1 | 3.038 |
| NCCNC(=O)[C@@H](N)c1ccc([N+](=O)[O-])cc1 | 2.665 |
| O=C(N[C@@H]1CCCO1)c1ncnnc1CCO | 1.588 |
| NC(=O)[C@@H]1C[C@@H](OCc2ncccn2)OCN1 | 0.613 |
| O=C(Nc1ccncn1)N1CCC[C@@H](O)OC1 | 0.000 |

C4H9N5O2S (±0.02 eV)

| isomer | relative enthalpy (eV) |
| --- | --- |
| CN(C)CS(=O)(=O)c1nnn[nH]1 | 0.800 |
| Cn1nc(S(C)(=O)=O)nc1NN | 0.000 |

C12H13NO4 (±0.012 eV)

| isomer | relative enthalpy (eV) |
| --- | --- |
| COc1ccc(/C=N\OC(=O)CC(C)=O)cc1 | 0.111 |
| COc1ccc(/C=N/OC(=O)CC(C)=O)cc1 | 0.000 |

C12H15NO2 (±0.011 eV)

| isomer | relative enthalpy (eV) |
| --- | --- |
| COc1ccc(C/C(=N/O)C2CC2)cc1 | 0.001 |
| COc1ccc(C/C(=N\O)C2CC2)cc1 | 0.000 |

C8H9F2N3O2S (±0.03 eV)

| isomer | relative enthalpy (eV) |
| --- | --- |
| NN(C(=O)CC(=O)Cc1cncs1)C(F)F | 1.223 |
| O=C(O)[C@@H]1NC[C@H](C(F)F)c2[nH]c(S)nc21 | 0.000 |

C17H19N5O (±0.014 eV)

| isomer | relative enthalpy (eV) |
| --- | --- |
| CC(C)c1nccnc1/C=N\c1cc(C(=O)C2CCC2)cnn1 | 0.141 |
| CC(C)c1nccnc1/C=N/c1cc(C(=O)C2CCC2)cnn1 | 0.000 |

C10H10O3 (±0.01 eV)

| isomer | relative enthalpy (eV) |
| --- | --- |
| O=C(/C=C/O)OCc1ccccc1 | 0.296 |
| O=C(/C=C\O)OCc1ccccc1 | 0.000 |

C6H8ClNO2 (±0.02 eV)

| isomer | relative enthalpy (eV) |
| --- | --- |
| O=C(CC1CC1)O/N=C\Cl | 2.897 |
| N#C[C@@](O)(CCl)C[C@@H]1CO1 | 2.013 |
| CC(=O)C/C=N\C(=O)CCl | 0.979 |
| CC(=O)C[C@@H]1NC(=O)[C@@H]1Cl | 0.704 |
| CC(=O)O[C@@H](C#N)CCCl | 0.443 |
| CC(=O)O[C@@H](Cl)CCC#N | 0.231 |
| N#CC[C@@H](CCCl)C(=O)O | 0.002 |
| N#C[C@@H](CCCl)CC(=O)O | 0.000 |